**Isomers, computed (isolated molecules, 298.15 K, ±0.2 kcal/mol)**

**C7H8N2O4S**

{"isomer": "COC(=O)c1cnc(/C(CO)=N/O)s1", "enthalpy_above_the_lowest_of_these_kcal_per_mol": 0.8}
{"isomer": "COC(=O)c1cnc(/C(CO)=N\\O)s1", "enthalpy_above_the_lowest_of_these_kcal_per_mol": 0.0}

**C11H16O**

{"isomer": "C#CC/C=C/OCC(=C)C(C)C", "enthalpy_above_the_lowest_of_these_kcal_per_mol": 0.3}
{"isomer": "C#CC/C=C\\OCC(=C)C(C)C", "enthalpy_above_the_lowest_of_these_kcal_per_mol": 0.0}

**C8H13N3O**

{"isomer": "N#C[C@H]1CCCN[C@@H](C(N)=O)C1", "enthalpy_above_the_lowest_of_these_kcal_per_mol": 2.2}
{"isomer": "N#C[C@H]1CCCN[C@H](C(N)=O)C1", "enthalpy_above_the_lowest_of_these_kcal_per_mol": 0.0}